Reaction energies, calculated (gas phase, 298.15 K, ±2 to 4 kJ/mol)

reaction                                                                                             heat of reaction (kJ/mol)
O=C(O)C(CO)CO + C → CC(CO)CO + O=CO                                                                  47.0
O=C(O)C(CO)CO + CN → CNC(=O)C(CO)CO + O                                                              -28.3
O=C(O)C(CO)CO → O=CC(CO)C(=O)O + [H][H]                                                              89.1
O=C(O)C(CO)CO → C=C(CO)C(=O)O + O                                                                    40.8
O=C(O)C(CO)CO + ClCl → O=C(O)C(CO)C(O)Cl + Cl                                                        -140.0
O=C(O)C(CO)CO + ClCl → O=C(O)C(Cl)(CO)CO + Cl                                                        -106.0
O=C(O)C(CO)CO + C → CC(CO)C(=O)O + CO                                                                30.5
O=C(O)C(CO)CO → OCCCO + O=C=O                                                                        -15.5
C=CC1CCSCS1 + Br → BrCCC1CCSCS1                                                                      -75.1
C=CC1CCSCS1 + Cl → ClCCC1CCSCS1                                                                      -65.7
C=CC1CCSCS1 + ClCl → C=CC1CC(Cl)SCS1 + Cl                                                            -116.1
C=CC1CCSCS1 + OO → C=CC1CCS(=O)CS1 + O                                                               -219.2
C=CC1CCSCS1 + Br → CC(Br)C1CCSCS1                                                                    -79.8
C=CC1CCSCS1 + C → C=C + CC1CCSCS1                                                                    16.9
C=CC1CCSCS1 + O → CC(O)C1CCSCS1                                                                      -52.2
C=CC1CCSCS1 + BrBr → BrCC(Br)C1CCSCS1                                                                -117.5
Clc1ccnc(C2CC2)n1 + ClCl → Clc1ccnc(C2CC2Cl)n1 + Cl                                                  -115.4
Clc1ccnc(C2CC2)n1 + ClCl → Clc1cnc(C2CC2)nc1Cl + Cl                                                  -108.0
Clc1ccnc(C2CC2)n1 + [H][H] → CCCc1nccc(Cl)n1                                                         -141.4
Clc1ccnc(C2CC2)n1 + [H][H] → CC(C)c1nccc(Cl)n1                                                       -147.3
Clc1ccnc(C2CC2)n1 + ClCl → Clc1cc(Cl)nc(C2CC2)n1 + Cl                                                -105.6
Clc1ccnc(C2CC2)n1 + O[N+](=O)[O-] → O=[N+]([O-])c1cc(Cl)nc(C2CC2)n1 + O                              -109.4
Clc1ccnc(C2CC2)n1 + ClCl → Clc1ccnc(C2(Cl)CC2)n1 + Cl                                                -94.7
Clc1ccnc(C2CC2)n1 + O[N+](=O)[O-] → O=[N+]([O-])c1cnc(C2CC2)nc1Cl + O                                -87.1
CC(C)(C)c1cccc(C=CCS(C)(=O)=O)c1 + O[N+](=O)[O-] → CC(C)(C)c1cccc(C=CCS(C)(=O)=O)c1[N+](=O)[O-] + O  -97.1
CC(C)(C)c1cccc(C=CCS(C)(=O)=O)c1 + [H][H] → CC(C)(C)c1cccc(CCCS(C)(=O)=O)c1                          -111.5
CC(C)(C)c1cccc(C=CCS(C)(=O)=O)c1 + Br → CC(C)(C)c1cccc(CC(Br)CS(C)(=O)=O)c1                          -55.5
CC(C)(C)c1cccc(C=CCS(C)(=O)=O)c1 + ClCl → CC(C)(C)c1ccc(Cl)c(C=CCS(C)(=O)=O)c1 + Cl                  -121.9
CC(C)(C)c1cccc(C=CCS(C)(=O)=O)c1 + Cl → CC(C)(C)c1cccc(C(Cl)CCS(C)(=O)=O)c1                          -50.9
CC(C)(C)c1cccc(C=CCS(C)(=O)=O)c1 + C=CC=C → CC(C)(C)c1cccc(C2CC=CCC2CS(C)(=O)=O)c1                   -155.8
CC(C)(C)c1cccc(C=CCS(C)(=O)=O)c1 + Br → CC(C)(C)c1cccc(C(Br)CCS(C)(=O)=O)c1                          -60.7
CC(C)(C)c1cccc(C=CCS(C)(=O)=O)c1 + BrBr → CC(C)(C)c1cccc(C(Br)C(Br)CS(C)(=O)=O)c1                    -95.2
O=C(Nc1ncc(CCO)s1)NC1CCSC1 → C=Cc1cnc(NC(=O)NC2CCSC2)s1 + O                                          32.7
O=C(Nc1ncc(CCO)s1)NC1CCSC1 + OO → O=C(Nc1ncc(CCO)s1)NC1CCS(=O)C1 + O                                 -218.9
O=C(Nc1ncc(CCO)s1)NC1CCSC1 + ClCl → O=C(Nc1ncc(CCO)s1)NC1CCSC1Cl + Cl                                -122.4
O=C(Nc1ncc(CCO)s1)NC1CCSC1 + O[N+](=O)[O-] → O=C(Nc1nc([N+](=O)[O-])c(CCO)s1)NC1CCSC1 + O            -111.4
O=C(Nc1ncc(CCO)s1)NC1CCSC1 + O → NC1CCSC1 + O=C(O)Nc1ncc(CCO)s1                                      29.9
O=C(Nc1ncc(CCO)s1)NC1CCSC1 + C → CCO + Cc1cnc(NC(=O)NC2CCSC2)s1                                      14.3
O=C(Nc1ncc(CCO)s1)NC1CCSC1 + C → CCc1cnc(NC(=O)NC2CCSC2)s1 + CO                                      32.2
O=C(Nc1ncc(CCO)s1)NC1CCSC1 → O=CCc1cnc(NC(=O)NC2CCSC2)s1 + [H][H]                                    80.5
CCC1COC(C(F)(F)F)C1 + ClCl → CCC1CC(C(F)(F)F)OC1Cl + Cl                                              -142.3
CCC1COC(C(F)(F)F)C1 + C → CC + CC1COC(C(F)(F)F)C1                                                    10.9
CCC1COC(C(F)(F)F)C1 + ClCl → FC(F)(F)C1CC(CCCl)CO1 + Cl                                              -119.4